**Reaction thermochemistry, calculated (isolated molecules, 298.15 K, ±2 kJ/mol)**

reaction	ΔH (kJ/mol)	ΔG (kJ/mol)	log10 K
CC(=O)N1CCC(Cl)C1 -> CC(=O)N1C=CCC1 + Cl (hydrogen chloride)	51	3	-0.6
CC(=O)N1CCCC1 -> CC(=O)N1C=CCC1 + [H][H] (hydrogen)	109	70	-12.3
O=C(CCl)N1C=CCC1 + Cl (hydrogen chloride) -> CC(=O)N1C=CCC1 + ClCl (chlorine)	102	99	-17.4
CC (ethane) + O=CN1C=CCC1 -> CC(=O)N1C=CCC1 + C (methane)	-35	-31	5.5
CCN1CCC(Cl)C1 -> CCN1C=CCC1 + Cl (hydrogen chloride)	45	2	-0.3
CCN1CCCC1Br -> CCN1C=CCC1 + Br (hydrogen bromide)	89	46	-8.0
CCN1CCCC1O -> CCN1C=CCC1 + O (water)	48	3	-0.4
CCN1CCC(Br)C1 -> CCN1C=CCC1 + Br (hydrogen bromide)	53	9	-1.5
CN1CCC(Cl)C1 -> CN1C=CCC1 + Cl (hydrogen chloride)	47	3	-0.5
CN1CCCC1Cl -> CN1C=CCC1 + Cl (hydrogen chloride)	75	32	-5.7
ClCN1C=CCC1 + Cl (hydrogen chloride) -> CN1C=CCC1 + ClCl (chlorine)	140	139	-24.3
CN1CCCC1Br -> CN1C=CCC1 + Br (hydrogen bromide)	89	46	-8.1